Enthalpies of homolysis, calculated (isolated molecules, 298.15 K, ±1.8 kJ/mol):

**Clc1cc[nH]n1**

bond: radicals formed | enthalpy of homolysis (kJ/mol)
- C-H: Clc1[c]c[nH]n1 + [H] | 511
- C-H: Clc1c[c][nH]n1 + [H] | 500
- N-H: ClC1=N[N]C=C1 + [H] | 441
- C-Cl: [Cl] + [c]1cc[nH]n1 | 417

**FC(F)c1ccn[nH]1**

- C-H: FC(F)c1[c]cn[nH]1 + [H] | 506
- C-H: FC(F)c1c[c]n[nH]1 + [H] | 494
- C-C: F[CH]F + [c]1ccn[nH]1 | 467
- N-H: FC(F)C1=CC=N[N]1 + [H] | 465
- C-F: [F] + F[CH]c1ccn[nH]1 | 450
- C-H: F[C](F)c1ccn[nH]1 + [H] | 400

**Fc1cc(Br)[nH]n1**

- C-F: [F] + Brc1c[c]n[nH]1 | 540
- C-H: Fc1[c]c(Br)[nH]n1 + [H] | 516
- N-H: FC1=N[N]C(Br)=C1 + [H] | 429
- C-Br: Fc1c[c][nH]n1 + [Br] | 358

**Fc1cc(S)[nH]n1**

- C-F: [F] + Sc1c[c]n[nH]1 | 540
- C-H: Fc1[c]c(S)[nH]n1 + [H] | 514
- N-H: FC1=N[N]C(S)=C1 + [H] | 408
- C-S: Fc1c[c][nH]n1 + [SH] | 394
- S-H: Fc1cc([S])[nH]n1 + [H] | 321

**Fc1cc[nH]n1**

- C-F: [F] + [c]1cc[nH]n1 | 542
- C-H: Fc1[c]c[nH]n1 + [H] | 512
- C-H: Fc1c[c][nH]n1 + [H] | 500
- N-H: FC1=N[N]C=C1 + [H] | 441

**Fc1ccn[nH]1**

- C-F: [F] + [c]1ccn[nH]1 | 536
- C-H: Fc1[c]cn[nH]1 + [H] | 510
- C-H: Fc1c[c]n[nH]1 + [H] | 489
- N-H: FC1=CC=N[N]1 + [H] | 426

**N#Cc1cc(F)n[nH]1**

- C-C: [C]#N + Fc1c[c][nH]n1 | 572
- C-F: N#Cc1c[c]n[nH]1 + [F] | 540
- C-H: N#Cc1[c]c(F)n[nH]1 + [H] | 517
- N-H: N#CC1=CC(F)=N[N]1 + [H] | 441

**N#Cc1ccn[nH]1**

- C-C: [C]#N + [c]1ccn[nH]1 | 578
- C-H: N#Cc1[c]cn[nH]1 + [H] | 510
- C-H: N#Cc1c[c]n[nH]1 + [H] | 495
- N-H: N#CC1=CC=N[N]1 + [H] | 456